**Calculated conformers (gas phase, atoms numbered as in the SMILES, hydrogens last, from a machine-learned potential, ±0.1 kcal/mol)**

CCC/C=N/CC(F)(F)F

| conformer | shape | energy above the lowest (kcal/mol) |
| --- | --- | --- |
| 1 | C1-C2-C3-C4 179°; C2-C3-C4-N5 0°; C4-N5-C6-C7 122°; N5-C6-C7-F8 61° | 0.00 |
| 2 | C1-C2-C3-C4 -67°; C2-C3-C4-N5 117°; C4-N5-C6-C7 119°; N5-C6-C7-F8 -60° | 0.04 |
| 3 | C1-C2-C3-C4 -177°; C2-C3-C4-N5 -117°; C4-N5-C6-C7 121°; N5-C6-C7-F8 60° | 0.26 |
| 4 | C1-C2-C3-C4 65°; C2-C3-C4-N5 -122°; C4-N5-C6-C7 121°; N5-C6-C7-F8 179° | 0.35 |
| 5 | C1-C2-C3-C4 180°; C2-C3-C4-N5 -1°; C4-N5-C6-C7 -178°; N5-C6-C7-F8 -61° | 1.48 |

CCC/C=N\CC(F)(F)F

| conformer | shape | energy above the lowest (kcal/mol) |
| --- | --- | --- |
| 1 | C1-C2-C3-C4 -68°; C2-C3-C4-N5 113°; C4-N5-C6-C7 -179°; N5-C6-C7-F8 60° | 0.00 |
| 2 | C1-C2-C3-C4 179°; C2-C3-C4-N5 102°; C4-N5-C6-C7 -174°; N5-C6-C7-F8 180° | 0.29 |
| 3 | C1-C2-C3-C4 66°; C2-C3-C4-N5 -140°; C4-N5-C6-C7 104°; N5-C6-C7-F8 177° | 0.45 |
| 4 | C1-C2-C3-C4 -178°; C2-C3-C4-N5 -122°; C4-N5-C6-C7 97°; N5-C6-C7-F8 178° | 0.46 |
| 5 | C1-C2-C3-C4 -68°; C2-C3-C4-N5 116°; C4-N5-C6-C7 97°; N5-C6-C7-F8 57° | 0.47 |